## Conformers (calculated, isolated molecules, atoms numbered as in the SMILES, hydrogens last, from a machine-learned potential, ±0.4 kJ/mol)

### C1CC[C@H]2NCO[C@H]3NCSC[C@@H]3[C@H]2C1

{"conformer": "1", "shape": "differs in other angles", "energy_above_the_lowest_kj_per_mol": 0.0}
{"conformer": "2", "shape": "differs in other angles", "energy_above_the_lowest_kj_per_mol": 16.9}
{"conformer": "3", "shape": "differs in other angles", "energy_above_the_lowest_kj_per_mol": 20.2}
{"conformer": "4", "shape": "differs in other angles", "energy_above_the_lowest_kj_per_mol": 25.3}

### C1CC[C@H]2NCO[C@@H]3NCSC[C@H]3[C@H]2C1

{"conformer": "1", "shape": "N5 on C4 axial; C13 on C14 equatorial; O7 on C8 equatorial; C14 on C13 equatorial", "energy_above_the_lowest_kj_per_mol": 0.0}
{"conformer": "2", "shape": "N5 on C4 axial; C13 on C14 equatorial; O7 on C8 equatorial; C14 on C13 equatorial", "energy_above_the_lowest_kj_per_mol": 10.8}

### CCO[C@H]1CC[C@H]2CO[C@H](/C=N/C3CCCC3)C[C@H]21

{"conformer": "1", "shape": "C1-C2-O3-C4 -178°; C2-O3-C4-C5 174°; O9-C10-C11-N12 -141°; C11-N12-C13-C14 -125°; C6 on C7 axial; C11 on C10 axial; C4 on C19 equatorial", "energy_above_the_lowest_kj_per_mol": 0.0}
{"conformer": "2", "shape": "C1-C2-O3-C4 178°; C2-O3-C4-C5 70°; O9-C10-C11-N12 -138°; C11-N12-C13-C14 -118°; C6 on C7 axial; C11 on C10 axial; C4 on C19 equatorial", "energy_above_the_lowest_kj_per_mol": 6.2}
{"conformer": "3", "shape": "C1-C2-O3-C4 175°; C2-O3-C4-C5 79°; O9-C10-C11-N12 145°; C11-N12-C13-C14 -125°", "energy_above_the_lowest_kj_per_mol": 16.3}
{"conformer": "4", "shape": "C1-C2-O3-C4 176°; C2-O3-C4-C5 78°; O9-C10-C11-N12 -136°; C11-N12-C13-C14 -128°", "energy_above_the_lowest_kj_per_mol": 16.7}
{"conformer": "5", "shape": "C1-C2-O3-C4 175°; C2-O3-C4-C5 77°; O9-C10-C11-N12 -128°; C11-N12-C13-C14 -123°", "energy_above_the_lowest_kj_per_mol": 17.0}

### CCO[C@H]1CC[C@H]2CO[C@H](/C=N\C3CCCC3)C[C@H]21

{"conformer": "1", "shape": "C1-C2-O3-C4 177°; C2-O3-C4-C5 81°; O9-C10-C11-N12 162°; C11-N12-C13-C14 -137°; C6 on C7 equatorial; C11 on C10 equatorial; C4 on C19 axial", "energy_above_the_lowest_kj_per_mol": 0.0}
{"conformer": "2", "shape": "C1-C2-O3-C4 176°; C2-O3-C4-C5 82°; O9-C10-C11-N12 161°; C11-N12-C13-C14 -134°; C6 on C7 equatorial; C11 on C10 equatorial; C4 on C19 axial", "energy_above_the_lowest_kj_per_mol": 0.3}
{"conformer": "3", "shape": "C1-C2-O3-C4 -71°; C2-O3-C4-C5 96°; O9-C10-C11-N12 151°; C11-N12-C13-C14 -91°; C6 on C7 equatorial; C11 on C10 equatorial; C4 on C19 axial", "energy_above_the_lowest_kj_per_mol": 10.8}
{"conformer": "4", "shape": "C1-C2-O3-C4 177°; C2-O3-C4-C5 80°; O9-C10-C11-N12 -39°; C11-N12-C13-C14 101°; C6 on C7 equatorial; C11 on C10 equatorial; C4 on C19 axial", "energy_above_the_lowest_kj_per_mol": 13.3}
{"conformer": "5", "shape": "C1-C2-O3-C4 85°; C2-O3-C4-C5 85°; O9-C10-C11-N12 -42°; C11-N12-C13-C14 104°; C6 on C7 equatorial; C11 on C10 equatorial; C4 on C19 axial", "energy_above_the_lowest_kj_per_mol": 18.1}

### CCO[C@H]1CC[C@H]2CO[C@H](/C=N\C3CCCC3)C[C@@H]21

{"conformer": "1", "shape": "C1-C2-O3-C4 78°; C2-O3-C4-C5 73°; O9-C10-C11-N12 160°; C11-N12-C13-C14 -134°; C6 on C7 equatorial; C11 on C10 equatorial; C4 on C19 equatorial", "energy_above_the_lowest_kj_per_mol": 0.0}
{"conformer": "2", "shape": "C1-C2-O3-C4 179°; C2-O3-C4-C5 73°; O9-C10-C11-N12 63°; C11-N12-C13-C14 140°; C6 on C7 equatorial; C11 on C10 equatorial; C4 on C19 equatorial", "energy_above_the_lowest_kj_per_mol": 0.0}
{"conformer": "3", "shape": "C1-C2-O3-C4 81°; C2-O3-C4-C5 75°; O9-C10-C11-N12 154°; C11-N12-C13-C14 141°; C6 on C7 equatorial; C11 on C10 equatorial; C4 on C19 equatorial", "energy_above_the_lowest_kj_per_mol": 2.0}
{"conformer": "4", "shape": "C1-C2-O3-C4 180°; C2-O3-C4-C5 73°; O9-C10-C11-N12 -41°; C11-N12-C13-C14 -147°; C6 on C7 equatorial; C11 on C10 equatorial; C4 on C19 equatorial", "energy_above_the_lowest_kj_per_mol": 5.3}
{"conformer": "5", "shape": "C1-C2-O3-C4 178°; C2-O3-C4-C5 74°; O9-C10-C11-N12 -12°; C11-N12-C13-C14 -86°; C6 on C7 equatorial; C11 on C10 equatorial; C4 on C19 equatorial", "energy_above_the_lowest_kj_per_mol": 9.2}

### C1C[C@H]2CCC[C@H](N[C@H]3CCN3)[C@H]2C1

{"conformer": "1", "shape": "C6-C7-N8-C9 76°; C7-N8-C9-C10 65°; C2 on C3 equatorial; N8 on C7 axial; C14 on C13 axial", "energy_above_the_lowest_kj_per_mol": 0.0}
{"conformer": "2", "shape": "C6-C7-N8-C9 68°; C7-N8-C9-C10 67°; C2 on C3 axial; N8 on C7 equatorial; C14 on C13 equatorial", "energy_above_the_lowest_kj_per_mol": 12.9}
{"conformer": "3", "shape": "C6-C7-N8-C9 118°; C7-N8-C9-C10 174°; C2 on C3 axial; N8 on C7 equatorial; C14 on C13 equatorial", "energy_above_the_lowest_kj_per_mol": 16.5}
{"conformer": "4", "shape": "C6-C7-N8-C9 66°; C7-N8-C9-C10 164°", "energy_above_the_lowest_kj_per_mol": 17.1}
{"conformer": "5", "shape": "C6-C7-N8-C9 158°; C7-N8-C9-C10 -173°; C2 on C3 equatorial; N8 on C7 axial; C14 on C13 axial", "energy_above_the_lowest_kj_per_mol": 17.8}